Relaxed molecules: calculated positions (Å); atoms in the order of the SMILES, hydrogens last

25
C8H13NO3
C -2.955 1.816 -0.188
C -1.914 0.766 0.090
O -1.851 0.199 1.162
C -0.973 0.443 -1.046
C 0.106 -0.558 -0.696
C 0.678 -1.220 -1.938
O 0.109 -1.460 -2.964
O 1.977 -1.522 -1.735
C 2.378 -1.099 -0.416
C 1.360 -0.048 0.010
C 1.274 0.118 1.523
N 0.755 -1.089 2.156
H -3.570 1.508 -1.033
H -2.473 2.754 -0.465
H -3.577 1.963 0.689
H -1.574 0.049 -1.872
H -0.540 1.376 -1.418
H -0.328 -1.368 -0.099
H 3.392 -0.718 -0.492
H 2.346 -1.957 0.253
H 1.639 0.913 -0.434
H 2.283 0.302 1.900
H 0.682 1.009 1.751
H 1.034 -1.122 3.126
H -0.257 -1.057 2.140

SMILES: CC(=O)C[C@H]1C(=O)OC[C@@H]1CN

---

12
C3H6ClNS
S 2.219 -1.047 2.029
C 1.347 -0.115 0.835
N 0.089 0.033 0.848
C -0.478 0.807 -0.238
C -1.310 -0.081 -1.139
Cl -0.277 -1.226 -2.038
H 1.121 -1.408 2.704
H 2.002 0.323 0.079
H -1.146 1.556 0.192
H 0.284 1.321 -0.834
H -1.843 0.509 -1.879
H -2.010 -0.673 -0.559

SMILES: S/C=N/CCCl